Computed vibrations of C=C[C@@H](CCO)N/C=C\c1ccc(N)cc1, C13H18N2O (isolated molecules, harmonic)

Frequencies (harmonic, cm-1): 26, 34, 54, 78, 99, 112, 135, 150, 221, 226, 268, 276, 290, 324, 358, 390, 391, 418, 443, 459, 500, 541, 568, 600, 635, 647, 675, 716, 725, 756, 788, 797, 834, 842, 863, 868, 896, 920, 951, 959, 963, 982, 1026, 1031, 1035, 1044, 1069, 1095, 1112, 1132, 1148, 1178, 1201, 1218, 1228, 1264, 1292, 1307, 1320, 1329, 1339, 1356, 1384, 1392, 1407, 1423, 1448, 1450, 1461, 1475, 1504, 1517, 1560, 1623, 1656, 1673, 1693, 1700, 2960, 3025, 3032, 3081, 3099, 3145, 3157, 3166, 3172, 3172, 3184, 3195, 3197, 3244, 3520, 3564, 3666, 3748
Zero-point energy: 7.947 eV
Entropy at 298.15 K (vibrations below 60 cm^-1 counted as 60): 531.9 J/(mol K)
Rotational constants (GHz): 1.002, 0.253, 0.218